**Vibrations, calculated (isolated molecules, harmonic)**

**C/N=N/CCl, C2H5ClN2**

Vibrational wavenumbers, cm⁻¹: 66, 165, 212, 336, 410, 593, 792, 929, 1041, 1046, 1098, 1186, 1234, 1315, 1420, 1482, 1484, 1485, 1614, 3042, 3087, 3134, 3144, 3168
Zero-point energy: 47.9 kcal/mol
Entropy at 298.15 K (vibrations below 60 cm^-1 counted as 60): 326.3 J/(mol K)
Rotational constants (GHz): 16.483, 1.699, 1.623

**C/N=N\CF, C2H5FN2**

Vibrational wavenumbers, cm⁻¹: 97, 169, 282, 441, 462, 634, 918, 949, 1000, 1088, 1132, 1176, 1285, 1389, 1417, 1475, 1487, 1511, 1614, 3029, 3037, 3100, 3104, 3170
Zero-point energy: 48.6 kcal/mol
Entropy at 298.15 K (vibrations below 60 cm^-1 counted as 60): 311.2 J/(mol K)
Rotational constants (GHz): 16.222, 2.937, 2.568

**C/N=N\COC, C3H8N2O**

Vibrational wavenumbers, cm⁻¹: 66, 142, 166, 188, 294, 358, 465, 511, 629, 906, 939, 985, 997, 1083, 1150, 1183, 1190, 1242, 1323, 1378, 1410, 1460, 1476, 1488, 1498, 1510, 1523, 1610, 2970, 3007, 3031, 3088, 3090, 3106, 3155, 3167
Zero-point energy: 74.0 kcal/mol
Entropy at 298.15 K (vibrations below 60 cm^-1 counted as 60): 347.2 J/(mol K)
Rotational constants (GHz): 10.693, 1.868, 1.739

**C/N=N/COc1ccccc1, C8H10N2O**

Vibrational wavenumbers, cm⁻¹: 33, 56, 82, 173, 196, 224, 266, 333, 390, 421, 513, 535, 571, 616, 633, 704, 765, 799, 837, 905, 974, 980, 997, 1014, 1021, 1046, 1074, 1104, 1126, 1136, 1171, 1198, 1208, 1255, 1293, 1335, 1362, 1400, 1419, 1483, 1484, 1492, 1505, 1535, 1620, 1639, 1652, 3042, 3042, 3126, 3132, 3143, 3184, 3192, 3206, 3213, 3221
Zero-point energy: 107.3 kcal/mol
Entropy at 298.15 K (vibrations below 60 cm^-1 counted as 60): 418.7 J/(mol K)
Rotational constants (GHz): 2.355, 0.632, 0.535